A distorted molecule: computed positions (bohr) and forces (hartree/bohr, ±0.00018); atoms in the order of the SMILES, hydrogens last

COC(=O)C/N=C\C1CC1

Energy above the relaxed shape: 0.0184 hartree

21
positions, forces
C 2.594 5.183 4.227 0.0097 -0.0381 0.0193
O 0.952 5.033 2.159 -0.0036 0.0280 -0.0251
C 0.079 2.811 1.606 -0.0042 -0.0925 0.0474
O 0.535 0.912 2.980 -0.0092 0.0498 -0.0402
C -1.626 2.635 -0.710 0.0238 0.0484 0.0068
N -3.466 0.734 -0.601 -0.0031 -0.0421 -0.0045
C -2.758 -1.552 -1.116 -0.0018 0.0298 0.0050
C -0.249 -2.488 -1.843 -0.0095 -0.0292 -0.0064
C 0.385 -5.198 -1.022 -0.0360 0.0141 -0.0220
C -0.214 -4.677 -3.812 0.0449 0.0262 0.0517
H 3.237 7.057 4.323 0.0049 0.0242 0.0025
H 1.581 4.574 5.931 0.0047 0.0056 -0.0028
H 4.220 3.884 3.997 -0.0098 0.0072 -0.0007
H -0.288 2.576 -2.307 -0.0066 -0.0019 -0.0010
H -2.566 4.496 -0.742 0.0030 -0.0066 -0.0068
H -4.253 -2.923 -1.017 -0.0045 -0.0094 -0.0001
H 1.306 -1.206 -1.920 0.0047 0.0053 0.0008
H 2.264 -5.513 -0.481 0.0214 -0.0052 0.0049
H -1.062 -6.162 0.116 0.0090 0.0053 -0.0081
H -1.901 -5.246 -4.539 -0.0445 -0.0155 -0.0165
H 1.318 -4.551 -5.119 0.0066 -0.0034 -0.0040

Bond to hydrogen, length, relaxed length, force on H away from its neighbour:
C1–H11 1.984 2.047 0.0246
C1–H12 2.074 2.053 -0.0062
C1–H13 2.094 2.054 -0.0120
C5–H14 2.084 2.068 -0.0034
C5–H15 2.085 2.054 -0.0071
C7–H16 2.031 2.062 0.0097
C8–H17 2.017 2.037 0.0070
C9–H18 1.981 2.038 0.0225
C9–H19 2.078 2.040 -0.0132
C10–H20 1.923 2.040 0.0499
C10–H21 2.018 2.037 0.0074